Bond strengths, calculated (isolated molecules, 298.15 K, some bonds left out, from a machine-learned potential, ±0.02 eV)

Fc1ccc(-c2cc(C(F)(F)F)[nH]n2)cc1:

bond: radicals formed | bond dissociation enthalpy (eV)
C-F: fluorine atom, [F] + FC(F)(F)c1cc(-c2cc[c]cc2)n[nH]1 | 5.496
C-C: Fc1cc[c]cc1 + FC(F)(F)c1c[c]n[nH]1 | 5.448
C-C: Fc1ccc(-c2c[c][nH]n2)cc1 + F[C](F)F | 4.964
C-F: F[C](F)c1cc(-c2ccc(F)cc2)n[nH]1 + fluorine atom, [F] | 5.179
C-H: Fc1[c]cc(-c2cc(C(F)(F)F)[nH]n2)cc1 + hydrogen atom, [H] | 4.997
C-H: Fc1c[c]c(-c2cc(C(F)(F)F)[nH]n2)cc1 + hydrogen atom, [H] | 4.889
C-H: Fc1ccc(-c2[c]c(C(F)(F)F)[nH]n2)cc1 + hydrogen atom, [H] | 5.247
N-H: Fc1ccc(C2=N[N]C(C(F)(F)F)=C2)cc1 + hydrogen atom, [H] | 4.363

Fc1ccn[nH]1:

C-F: fluorine atom, [F] + [c]1ccn[nH]1 | 5.551
C-H: Fc1[c]cn[nH]1 + hydrogen atom, [H] | 5.290
C-H: Fc1c[c]n[nH]1 + hydrogen atom, [H] | 5.070
N-H: FC1=CC=N[N]1 + hydrogen atom, [H] | 4.416

N#CCc1cc(-c2ccc([N+](=O)[O-])cc2)[nH]n1:

C-C: [C]#N + [CH2]c1cc(-c2ccc([N+](=O)[O-])cc2)[nH]n1 | 4.758
C-C: [CH2]C#N + O=[N+]([O-])c1ccc(-c2c[c]n[nH]2)cc1 | 4.401
C-C: N#CCc1c[c][nH]n1 + O=[N+]([O-])c1cc[c]cc1 | 5.458
C-H: N#C[CH]c1cc(-c2ccc([N+](=O)[O-])cc2)[nH]n1 + hydrogen atom, [H] | 3.654
C-H: N#CCc1[c]c(-c2ccc([N+](=O)[O-])cc2)[nH]n1 + hydrogen atom, [H] | 5.262
C-H: N#CCc1cc(-c2[c]cc([N+](=O)[O-])cc2)[nH]n1 + hydrogen atom, [H] | 4.880
C-H: N#CCc1cc(-c2c[c]c([N+](=O)[O-])cc2)[nH]n1 + hydrogen atom, [H] | 5.024
N-H: N#CCC1=N[N]C(c2ccc([N+](=O)[O-])cc2)=C1 + hydrogen atom, [H] | 4.357

N#CCc1cc(C2CO2)[nH]n1:

C-C: [C]#N + [CH2]c1cc(C2CO2)[nH]n1 | 4.771
C-C: [CH2]C#N + [c]1cc(C2CO2)[nH]n1 | 4.400
C-C: N#CCc1c[c][nH]n1 + [CH]1CO1 | 5.089
C-H: N#C[CH]c1cc(C2CO2)[nH]n1 + hydrogen atom, [H] | 3.638
C-H: N#CCc1[c]c(C2CO2)[nH]n1 + hydrogen atom, [H] | 5.270
C-H: N#CCc1cc([C]2CO2)[nH]n1 + hydrogen atom, [H] | 4.294
C-H: N#CCc1cc(C2[CH]O2)[nH]n1 + hydrogen atom, [H] | 4.520
N-H: N#CCC1=N[N]C(C2CO2)=C1 + hydrogen atom, [H] | 4.574

N#CCc1cc(C=O)[nH]n1:

C-C: [C]#N + [CH2]c1cc(C=O)[nH]n1 | 4.747
C-C: [CH2]C#N + O=Cc1c[c]n[nH]1 | 4.401
C-C: N#CCc1c[c][nH]n1 + formyl radical, [CH]=O | 4.608
C-H: N#C[CH]c1cc(C=O)[nH]n1 + hydrogen atom, [H] | 3.664
C-H: N#CCc1[c]c(C=O)[nH]n1 + hydrogen atom, [H] | 5.289
C-H: N#CCc1cc([C]=O)[nH]n1 + hydrogen atom, [H] | 4.018
N-H: N#CCC1=N[N]C(C=O)=C1 + hydrogen atom, [H] | 4.771

N#CCc1cc(Cc2ccccc2)[nH]n1:

C-C: [C]#N + [CH2]c1cc(Cc2ccccc2)[nH]n1 | 4.783
C-C: [CH2]C#N + [c]1cc(Cc2ccccc2)[nH]n1 | 4.399
C-C: N#CCc1c[c][nH]n1 + benzyl radical, [CH2]c1ccccc1 | 4.321
C-C: [CH2]c1cc(CC#N)n[nH]1 + phenyl radical, [c]1ccccc1 | 3.957
C-H: N#C[CH]c1cc(Cc2ccccc2)[nH]n1 + hydrogen atom, [H] | 3.625
C-H: N#CCc1[c]c(Cc2ccccc2)[nH]n1 + hydrogen atom, [H] | 5.255
C-H: N#CCc1cc([CH]c2ccccc2)[nH]n1 + hydrogen atom, [H] | 3.575
C-H: N#CCc1cc(Cc2[c]cccc2)[nH]n1 + hydrogen atom, [H] | 4.890
C-H: N#CCc1cc(Cc2c[c]ccc2)[nH]n1 + hydrogen atom, [H] | 4.893
C-H: N#CCc1cc(Cc2cc[c]cc2)[nH]n1 + hydrogen atom, [H] | 4.906
N-H: N#CCC1=N[N]C(Cc2ccccc2)=C1 + hydrogen atom, [H] | 4.563

N#Cc1cc(C(F)F)[nH]n1:

C-C: [C]#N + FC(F)c1c[c]n[nH]1 | 5.902
C-C: N#Cc1c[c][nH]n1 + F[CH]F | 4.815
C-F: N#Cc1cc([CH]F)[nH]n1 + fluorine atom, [F] | 4.646
C-H: N#Cc1[c]c(C(F)F)[nH]n1 + hydrogen atom, [H] | 5.307
C-H: N#Cc1cc([C](F)F)[nH]n1 + hydrogen atom, [H] | 4.157
N-H: N#CC1=N[N]C(C(F)F)=C1 + hydrogen atom, [H] | 4.836

N#Cc1cc(C2CO2)[nH]n1:

C-C: [C]#N + [c]1cc(C2CO2)[nH]n1 | 5.936
C-C: N#Cc1c[c][nH]n1 + [CH]1CO1 | 5.107
C-H: N#Cc1[c]c(C2CO2)[nH]n1 + hydrogen atom, [H] | 5.298
C-H: N#Cc1cc([C]2CO2)[nH]n1 + hydrogen atom, [H] | 4.311
C-H: N#Cc1cc(C2[CH]O2)[nH]n1 + hydrogen atom, [H] | 4.528
N-H: N#CC1=N[N]C(C2CO2)=C1 + hydrogen atom, [H] | 4.646